**Enthalpies of homolysis (calculated, isolated molecules, 298.15 K, from a machine-learned potential, ±2 kJ/mol)**

CSCNC(=O)C(N)O

bond	radicals formed	enthalpy of homolysis (kJ/mol)
N-H	CSC[N]C(=O)C(N)O + [H]	467.5
O-H	CSCNC(=O)C(N)[O] + [H]	454.0
C-N	CSC[NH] + NC(O)[C]=O	432.7
N-H	CSCNC(=O)C([NH])O + [H]	428.3
C-H	[CH2]SCNC(=O)C(N)O + [H]	394.9
C-N	[CH2]SC + [NH]C(=O)C(N)O	389.9
C-H	CS[CH]NC(=O)C(N)O + [H]	382.6
C-C	CSCN[C]=O + N[CH]O	366.8
C-O	CSCNC(=O)[CH]N + [OH]	357.5
C-H	CSCNC(=O)[C](N)O + [H]	356.5
C-N	CSCNC(=O)[CH]O + [NH2]	334.0
C-S	[CH3] + NC(O)C(=O)NC[S]	314.7
C-S	C[S] + [CH2]NC(=O)C(N)O	281.0

CSCNC(=O)C(N)S

bond	radicals formed	enthalpy of homolysis (kJ/mol)
N-H	CSC[N]C(=O)C(N)S + [H]	458.1
N-H	CSCNC(=O)C([NH])S + [H]	421.6
C-N	CSC[NH] + NC(S)[C]=O	418.1
C-H	[CH2]SCNC(=O)C(N)S + [H]	395.7
C-N	[CH2]SC + [NH]C(=O)C(N)S	385.9
C-H	CS[CH]NC(=O)C(N)S + [H]	382.1
S-H	CSCNC(=O)C(N)[S] + [H]	372.3
C-H	CSCNC(=O)[C](N)S + [H]	345.3
C-C	CSCN[C]=O + N[CH]S	332.4
C-S	[CH3] + NC(S)C(=O)NC[S]	315.3
C-N	CSCNC(=O)[CH]S + [NH2]	309.2
C-S	C[S] + [CH2]NC(=O)C(N)S	281.2
C-S	CSCNC(=O)[CH]N + [SH]	243.9